Conformers, calculated (gas phase, atoms numbered as in the SMILES, hydrogens last, ±0.4 kJ/mol)

**Oc1cccc(CCl)c1OC(F)(F)F**

conformer  shape                                                                        ΔE (kJ/mol)
1          H15-O1-C2-C3 179°; C5-C6-C7-Cl8 -96°; C6-C9-O10-C11 95°; C9-O10-C11-F12 68°  0.0
2          H15-O1-C2-C3 -180°; C5-C6-C7-Cl8 67°; C6-C9-O10-C11 92°; C9-O10-C11-F12 65°  0.7
3          H15-O1-C2-C3 180°; C5-C6-C7-Cl8 95°; C6-C9-O10-C11 105°; C9-O10-C11-F12 97°  3.5
4          H15-O1-C2-C3 -1°; C5-C6-C7-Cl8 93°; C6-C9-O10-C11 113°; C9-O10-C11-F12 115°  12.6
5          H15-O1-C2-C3 0°; C5-C6-C7-Cl8 93°; C6-C9-O10-C11 -111°; C9-O10-C11-F12 124°  14.0

**Oc1cccc(F)c1O[C@@H]1CC[C@H]2CC[C@H]2OC1**

conformer  shape                                                                                       ΔE (kJ/mol)
1          H19-O1-C2-C3 176°; C6-C8-O9-C10 67°; C8-O9-C10-C11 -159°                                    0.0
2          H19-O1-C2-C3 -177°; C6-C8-O9-C10 -68°; C8-O9-C10-C11 -74°                                   0.5
3          H19-O1-C2-C3 -166°; C6-C8-O9-C10 79°; C8-O9-C10-C11 -165°; hydrogen bond O1-H···O17 1.97 Å  4.9
4          H19-O1-C2-C3 170°; C6-C8-O9-C10 97°; C8-O9-C10-C11 -73°                                     5.9
5          H19-O1-C2-C3 173°; C6-C8-O9-C10 81°; C8-O9-C10-C11 44°                                      10.3

**Oc1cccc(/N=C\[C@@H]2CCC[C@@H]2NCc2cccnn2)c1**

conformer  shape                                                                                                                               ΔE (kJ/mol)
1          H23-O1-C2-C3 -158°; C5-C6-N7-C8 75°; N7-C8-C9-C10 166°; C12-C13-N14-C15 81°; C13-N14-C15-C16 166°; hydrogen bond O1-H···N21 1.95 Å  0.0
2          H23-O1-C2-C3 -177°; C5-C6-N7-C8 -117°; N7-C8-C9-C10 -115°; C12-C13-N14-C15 176°; C13-N14-C15-C16 -52°                               21.3
3          H23-O1-C2-C3 -1°; C5-C6-N7-C8 106°; N7-C8-C9-C10 -139°; C12-C13-N14-C15 156°; C13-N14-C15-C16 -61°                                  23.7
4          H23-O1-C2-C3 -177°; C5-C6-N7-C8 -85°; N7-C8-C9-C10 -151°; C12-C13-N14-C15 68°; C13-N14-C15-C16 55°                                  24.4
5          H23-O1-C2-C3 1°; C5-C6-N7-C8 103°; N7-C8-C9-C10 -141°; C12-C13-N14-C15 75°; C13-N14-C15-C16 -179°                                   31.6

**Oc1cccc(/N=C\[C@@H]2CCC[C@H]2NCc2cccnn2)c1**

conformer  shape                                                                                                                                    ΔE (kJ/mol)
1          H23-O1-C2-C3 -167°; C5-C6-N7-C8 84°; N7-C8-C9-C10 -134°; C12-C13-N14-C15 -80°; C13-N14-C15-C16 -164°; hydrogen bond O1-H···N20 2.03 Å    0.0
2          H23-O1-C2-C3 -175°; C5-C6-N7-C8 110°; N7-C8-C9-C10 -121°; C12-C13-N14-C15 -161°; C13-N14-C15-C16 -176°; hydrogen bond O1-H···N21 2.19 Å  5.4
3          H23-O1-C2-C3 -170°; C5-C6-N7-C8 107°; N7-C8-C9-C10 -74°; C12-C13-N14-C15 59°; C13-N14-C15-C16 101°; hydrogen bond O1-H···N20 2.01 Å      8.5
4          H23-O1-C2-C3 -2°; C5-C6-N7-C8 -104°; N7-C8-C9-C10 -172°; C12-C13-N14-C15 -81°; C13-N14-C15-C16 -173°                                     13.4
5          H23-O1-C2-C3 -180°; C5-C6-N7-C8 -83°; N7-C8-C9-C10 -152°; C12-C13-N14-C15 -67°; C13-N14-C15-C16 -63°                                     19.9